Computed bond dissociation enthalpies of CCN1CCC(C(C)C)C1 (isolated molecules, 298.15 K, from a machine-learned potential, ±2 kJ/mol)

{"bond": "C-C", "radicals_formed": "[CH3] + [CH2]N1CCC(C(C)C)C1", "bond_dissociation_enthalpy_kj_per_mol": 340.5}
{"bond": "C-N", "radicals_formed": "[CH2]C + CC(C)C1CC[N]C1", "bond_dissociation_enthalpy_kj_per_mol": 325.1}
{"bond": "C-C", "radicals_formed": "CCN1C[CH]CC1 + C[CH]C", "bond_dissociation_enthalpy_kj_per_mol": 357.5}
{"bond": "C-C", "radicals_formed": "C[CH]C1CCN(CC)C1 + [CH3]", "bond_dissociation_enthalpy_kj_per_mol": 370.5}
{"bond": "C-H", "radicals_formed": "[CH2]CN1CCC(C(C)C)C1 + [H]", "bond_dissociation_enthalpy_kj_per_mol": 424.5}
{"bond": "C-H", "radicals_formed": "C[CH]N1CCC(C(C)C)C1 + [H]", "bond_dissociation_enthalpy_kj_per_mol": 384.3}
{"bond": "C-H", "radicals_formed": "CCN1[CH]CC(C(C)C)C1 + [H]", "bond_dissociation_enthalpy_kj_per_mol": 378.9}
{"bond": "C-H", "radicals_formed": "CCN1C[CH]C(C(C)C)C1 + [H]", "bond_dissociation_enthalpy_kj_per_mol": 408.7}
{"bond": "C-H", "radicals_formed": "CCN1CC[C](C(C)C)C1 + [H]", "bond_dissociation_enthalpy_kj_per_mol": 402.7}
{"bond": "C-H", "radicals_formed": "CCN1CCC([C](C)C)C1 + [H]", "bond_dissociation_enthalpy_kj_per_mol": 406.6}
{"bond": "C-H", "radicals_formed": "[CH2]C(C)C1CCN(CC)C1 + [H]", "bond_dissociation_enthalpy_kj_per_mol": 425.1}
{"bond": "C-H", "radicals_formed": "CCN1[CH]C(C(C)C)CC1 + [H]", "bond_dissociation_enthalpy_kj_per_mol": 379.6}